Calculated positions (Å), a relaxed molecule. Atoms in the order of the SMILES, hydrogens last

C=C(/C=C/[N+](=O)[O-])C(F)(F)F

Double bonds: C1=C2, C3=C4, N5=O6

Angles: C1–C2–C3 121°, C1–C2–C8 120°, C3–C2–C8 119°, C2–C3–C4 126°, C3–C4–N5 119°, C4–N5–O6 116°, C4–N5–O7 119°, O6–N5–O7 125°, C2–C8–F9 112°, C2–C8–F10 111°, C2–C8–F11 111°, F9–C8–F10 107°, F9–C8–F11 107°, F10–C8–F11 107°

atom x y z
C1 -0.450 2.208 0.288
C2 0.012 1.014 -0.100
C3 -0.460 -0.215 0.521
C4 -0.067 -1.449 0.208
N5 -0.638 -2.584 0.919
O6 -0.231 -3.684 0.569
O7 -1.465 -2.383 1.796
C8 1.034 0.922 -1.200
F9 1.371 2.116 -1.681
F10 2.157 0.331 -0.770
F11 0.577 0.191 -2.225
H12 -0.106 3.121 -0.169
H13 -1.185 2.273 1.076
H14 -1.198 -0.112 1.306
H15 0.650 -1.750 -0.535